**Reaction enthalpies from bond strengths, calculated (gas phase, 298.15 K, bond dissociation enthalpies in kJ/mol, ±2 kJ/mol)**

O=[N+]([O-])C1COC(c2ccccc2)C1 + ammonia (N) → NC1CC([N+](=O)[O-])CO1 + benzene (c1ccccc1); broken C-C in O=[N+]([O-])C1COC(c2ccccc2)C1 415.8, N-H in ammonia (N) 448.6; formed C-N in NC1CC([N+](=O)[O-])CO1 372.7, C-H in benzene (c1ccccc1) 471.0; ΔH 864.4 - 843.7 = 20.7 kJ/mol

O=[N+]([O-])NC1CCCO1 + chloromethane (CCl) → methane (C) + O=[N+]([O-])NC1(Cl)CCCO1; broken H-C in O=[N+]([O-])NC1CCCO1 390.9, C-Cl in chloromethane (CCl) 349.7; formed H-C in methane (C) 438.0, C-Cl in O=[N+]([O-])NC1(Cl)CCCO1 330.1; ΔH 740.6 - 768.1 = -27.5 kJ/mol